Tautomeric equilibria (computed, gas phase, 298.15 K, from a machine-learned potential, ±1.9 kJ/mol):

tautomer A: tautomer B, ΔH (A to B) (kJ/mol), ΔG (A to B) (kJ/mol)
C=CCOC(=O)C=C(O)O: C=CCOC(=O)CC(=O)O, -32, -35
C=CCOC(O)=CC(=O)O: C=CCOC(=O)CC(=O)O, -36, -40
CN(C)N1CC(N)C=C1O: CN(C)N1CC(N)CC1=O, -91, -93
C=C(O)NC(Cc1ccc(OC)cc1)(OC)OC: COc1ccc(CC(NC(C)=O)(OC)OC)cc1, -89, -91
COc1ccc(CC(N=C(C)O)(OC)OC)cc1: COc1ccc(CC(NC(C)=O)(OC)OC)cc1, -24, -26